Proton affinities, computed (gas phase, 298.15 K, ±0.5 kcal/mol):

COC1CCC1C(N)=O

ion formed: atom; proton affinity (kcal/mol)
- COC1CCC1C(N)=[OH+]: O; 220.6

CN(C1OCSC(NCc2nnn[nH]2)C1C(F)(F)F)[Si](C)(C)C

- C[NH+](C1OCSC(NCc2nnn[nH]2)C1C(F)(F)F)[Si](C)(C)C: N; 225.9
- CN(C1OCSC(NCc2[nH]nn[nH+]2)C1C(F)(F)F)[Si](C)(C)C: N; 216.8
- CN(C1OCSC(NCc2n[nH+]n[nH]2)C1C(F)(F)F)[Si](C)(C)C: N; 214.9
- CN(C1OCSC([NH2+]Cc2nnn[nH]2)C1C(F)(F)F)[Si](C)(C)C: N; 214.2
- CN(C1OC[SH+]C(NCc2nnn[nH]2)C1C(F)(F)F)[Si](C)(C)C: S; 196.6

OCn1nccn1

- OCn1ncc[nH+]1: N; 204.9
- [OH2+]Cn1nccn1: O; 180.0

N#Cc1ccc(F)[nH]1

- [NH+]#Cc1ccc(F)[nH]1: N; 194.2

C=NC(=O)CC(=O)OC

- C=[NH+]C(=O)CC(=O)OC: N; 213.8
- C=NC(=O)CC(=[OH+])OC: O; 208.3

NC(=O)CNC(=O)c1cccc(N)c1

- NC(=O)CNC(=[OH+])c1cccc(N)c1: O; 225.4
- NC(=O)CNC(=O)c1cccc([NH3+])c1: N; 211.4

NCc1ccc(-c2ccc(F)cc2)o1

- [NH3+]Cc1ccc(-c2ccc(F)cc2)o1: N; 218.5